Bonds broken and formed, calculated (isolated molecules, 298.15 K, bond dissociation enthalpies in kcal/mol, ±0.5 kcal/mol):

ClCBCOc1ccccc1 + ammonia (N) → NBCOc1ccccc1 + chloromethane (CCl): ΔH -31.9 kcal/mol
  broken: B-C in ClCBCOc1ccccc1 102.9, N-H in ammonia (N) 107.2
  formed: B-N in NBCOc1ccccc1 142.9, C-H in chloromethane (CCl) 99.1

ClCBOc1ccccc1 + hydrogen fluoride (F) → FCBOc1ccccc1 + hydrogen chloride (Cl): ΔH 8.0 kcal/mol
  broken: C-Cl in ClCBOc1ccccc1 76.4, F-H in hydrogen fluoride (F) 136.3
  formed: C-F in FCBOc1ccccc1 101.7, Cl-H in hydrogen chloride (Cl) 103.0

ClCCBc1ccncc1 + chlorine (ClCl) → ClCCBc1ccncc1Cl + hydrogen chloride (Cl): ΔH -27.8 kcal/mol
  broken: C-H in ClCCBc1ccncc1 111.9, Cl-Cl in chlorine (ClCl) 57.8
  formed: C-Cl in ClCCBc1ccncc1Cl 94.5, H-Cl in hydrogen chloride (Cl) 103.0

FCBCCc1ccccc1 + chlorine (ClCl) → FCBCl + ClCCc1ccccc1: ΔH -47.9 kcal/mol
  broken: B-C in FCBCCc1ccccc1 104.1, Cl-Cl in chlorine (ClCl) 57.8
  formed: B-Cl in FCBCl 124.3, C-Cl in ClCCc1ccccc1 85.5

Fc1ccc(CBc2ccc(Cl)cc2)cc1 + hydrogen chloride (Cl) → Fc1ccc(Cl)cc1 + CBc1ccc(Cl)cc1: ΔH 6.6 kcal/mol
  broken: C-C in Fc1ccc(CBc2ccc(Cl)cc2)cc1 95.6, Cl-H in hydrogen chloride (Cl) 103.0
  formed: C-Cl in Fc1ccc(Cl)cc1 97.0, C-H in CBc1ccc(Cl)cc1 95.0